# Computed electron affinities of radicals (isolated molecules, 298.15 K, ±2 kJ/mol)

radical	anion	electron affinity (kJ/mol)
O=C(OCCl)[C](O)F	O=C(OCCl)[C-](O)F	167.6
[CH2]C(=O)ON=CN(C)C	[CH2-]C(=O)ON=CN(C)C	167.7
CS(=O)(=O)CO[CH]C#N	CS(=O)(=O)CO[CH-]C#N	186.3
[CH2]C(=O)CC=CB(O)O	[CH2-]C(=O)CC=CB(O)O	199.7
CC(=O)[CH]C=CB(O)O	CC(=O)[CH-]C=CB(O)O	228.1
CS(=O)(=O)[CH]OCC#N	CS(=O)(=O)[CH-]OCC#N	236.6
FC(F)C1CCC([S])C1	FC(F)C1CCC([S-])C1	238.0
[CH2]S(=O)(=O)COCC#N	[CH2-]S(=O)(=O)COCC#N	266.0
[O]CCC(O)CBr	[O-]CCC(O)CBr	273.7
[O]C(CBr)CCO	[O-]C(CBr)CCO	301.8
[O]C(F)C(=O)OCCl	O=C(OCCl)C([O-])F	330.6
CC(=O)CC=CB([O])O	CC(=O)CC=CB([O-])O	330.8